Acidities, calculated (isolated molecules, 298.15 K, machine-learned potential, ±0.6 kcal/mol)

**O=CC1CCC(C2CC2)C1=O**

ion formed: atom; deprotonation enthalpy (kcal/mol)
O=C[C-]1CCC(C2CC2)C1=O: C; 335.3
O=CC1CC[C-](C2CC2)C1=O: C; 353.3

**CCOc1cccc(C(C)=O)c1**

[CH2-]C(=O)c1cccc(OCC)c1: C; 362.3

**O=C(O)C1CCC(c2cccs2)CC1**

O=C([O-])C1CCC(c2cccs2)CC1: O; 341.4
O=C(O)[C-]1CCC(c2cccs2)CC1: C; 365.1

**C#CCNS(=O)(=O)c1cccc(C=O)c1**

C#CC[N-]S(=O)(=O)c1cccc(C=O)c1: N; 333.5
[C-]#CCNS(=O)(=O)c1cccc(C=O)c1: C; 358.1